## Calculated geometry (isolated molecules, Å, at the energy minimum)

### C=C(NO)[C@@H]1CSCO1, C5H9NO2S

Rotational constants (GHz): 3.121, 0.764, 0.741

18
C5H9NO2S
O -0.8399 -1.1206 0.5352
H -2.7010 -1.7709 1.0088
H -1.1185 1.1984 -1.7785
C 2.1630 0.1481 -0.7835
C -1.2525 0.8113 -0.7720
O 2.2936 0.9170 1.8427
H -0.1195 -0.9182 -1.3904
H -2.1180 -2.2551 -0.6126
H 3.1083 0.5300 -0.4356
H 2.0945 -0.2571 -1.7810
H -1.1407 1.6122 -0.0467
C 1.0784 0.1657 -0.0081
C -2.1385 -1.4597 0.1344
C -0.2578 -0.3175 -0.4865
H 0.5132 0.0890 1.9008
H 2.3170 1.8637 1.9995
N 1.0073 0.7196 1.2811
S -2.8890 0.0440 -0.6075

### C=C(NO)[C@@H]1NC[C@H](C(F)(F)F)O1, C6H9F3N2O2

Rotational constants (GHz): 1.793, 0.437, 0.402

22
C6H9F3N2O2
H 2.0927 -0.5914 1.0206
F -1.7187 2.4229 2.4611
H -2.0774 -0.0573 2.0605
H 2.6009 -2.2201 -2.9590
C -1.9286 0.7522 0.0133
H -0.1674 1.1506 -0.9050
N -0.8632 0.4109 -0.9245
C -0.7435 1.5781 2.0979
H -2.2121 1.7976 -0.0654
H -0.8910 -1.6232 -0.5377
O 2.4109 -1.3094 -2.7226
O -0.3093 -0.5463 1.1137
H -2.8009 0.1339 -0.1900
N 1.1248 -1.3966 -2.1334
H 3.1991 -0.9943 -0.4281
H 0.5214 -0.7966 -2.6843
C -1.3389 0.3784 1.3866
C 1.1341 -0.9784 -0.7861
C 2.2136 -0.8453 -0.0190
F 0.1008 2.2583 1.3124
C -0.2684 -0.7535 -0.3064
F -0.0790 1.2295 3.1954